Geometry of CC(C)(C)[C@]1(Cc2nn[nH]n2)[C@H](NN)CO[C@H]1Cl, C10H19ClN6O (computed, gas phase, Å, at the energy minimum):

Rotational constants (GHz): 0.512, 0.313, 0.295

37
CC(C)(C)[C@]1(Cc2nn[nH]n2)[C@H](NN)CO[C@H]1Cl C10H19ClN6O
Cl -3.1133 -1.3827 -1.2220
H -3.0456 1.8438 -0.6003
C 1.2214 -0.9613 -1.7187
H -2.1240 2.2480 0.8629
H -2.2566 -1.6081 0.9387
H 1.5103 1.1451 1.1677
C -0.1618 -1.2390 -1.2502
H -0.6000 -2.6131 1.5158
H -0.2160 -2.2949 -0.9945
C -2.1671 -0.7836 0.2425
N 2.9020 0.0740 -2.5462
C -0.9946 1.0807 -0.5841
H 2.0691 -0.2405 2.1006
N 0.0314 2.0843 -0.3472
H 0.7767 -2.1648 2.5091
H 0.8712 1.7775 -0.8278
H -0.7185 1.1438 2.2982
H 0.1248 -0.0251 3.3103
N 3.1874 -1.1758 -2.2561
O -2.7943 0.3125 0.7597
C 0.1415 -0.5535 1.2353
H -1.1914 0.9980 -1.6617
C 1.5510 0.0612 1.1886
H -1.4884 -0.3918 2.7069
N 1.6452 0.2297 -2.2141
H 0.0869 4.0590 -0.5588
C -2.2987 1.4879 0.1059
H 4.0979 -1.5687 -2.4247
C -0.7042 -0.3726 -0.0928
H 2.1532 -0.2916 0.3555
H 1.0126 -2.5159 0.8037
H -0.2294 3.2807 -1.9622
N 2.1856 -1.8737 -1.7435
C 0.3343 -2.0518 1.5192
H -0.8211 -1.0948 -2.1030
C -0.5423 0.0810 2.4537
N -0.4353 3.2963 -0.9664